# Bond strengths (computed, isolated molecules, 298.15 K, ±0.02 eV)

## NCC1CC(=O)N(N)C1

bond: radicals formed; bond dissociation enthalpy (eV)
- C-N: [NH2] + [CH2]C1CC(=O)N(N)C1; 3.737
- C-C: [CH2]N + NN1C[CH]CC1=O; 3.525
- N-N: NCC1C[N]C(=O)C1 + [NH2]; 3.288
- N-H: [NH]CC1CC(=O)N(N)C1 + [H]; 4.317
- C-H: N[CH]C1CC(=O)N(N)C1 + [H]; 4.002
- C-H: NC[C]1CC(=O)N(N)C1 + [H]; 4.218
- C-H: NCC1[CH]C(=O)N(N)C1 + [H]; 4.128
- N-H: [NH]N1CC(CN)CC1=O + [H]; 3.567
- C-H: NCC1[CH]N(N)C(=O)C1 + [H]; 4.056

## CSC1CCCC(O)C1

- C-S: [CH3] + OC1CCCC([S])C1; 3.198
- C-S: C[S] + OC1C[CH]CCC1; 3.142
- C-O: CSC1C[CH]CCC1 + [OH]; 4.155
- C-H: [CH2]SC1CCCC(O)C1 + [H]; 4.056
- C-H: CS[C]1CCCC(O)C1 + [H]; 3.974
- C-H: CSC1[CH]CCC(O)C1 + [H]; 4.328
- C-H: CSC1C[CH]CC(O)C1 + [H]; 4.275
- C-H: CSC1CC[CH]C(O)C1 + [H]; 4.323
- C-H: CSC1CCC[C](O)C1 + [H]; 4.087
- O-H: CSC1CCCC([O])C1 + [H]; 4.561
- C-H: CSC1[CH]C(O)CCC1 + [H]; 4.311